Deprotonation enthalpy by substituent (calculated, gas phase, 298.15 K, ±0.03 eV):

| substituent | molecule | product | deprotonation enthalpy (eV) |
| --- | --- | --- | --- |
| carboxy | CN(C)c1cccc(NC(=O)CC(=O)O)c1 | CN(C)c1cccc([N-]C(=O)CC(=O)O)c1 | 14.376 |
| nitro | CN(C)c1cccc(NC(=O)C[N+](=O)[O-])c1 | CN(C)c1cccc([N-]C(=O)C[N+](=O)[O-])c1 | 14.615 |
| cyano | CN(C)c1cccc(NC(=O)CC#N)c1 | CN(C)c1cccc([N-]C(=O)CC#N)c1 | 14.712 |
| carbamoyl | CN(C)c1cccc(NC(=O)CC(N)=O)c1 | CN(C)c1cccc([N-]C(=O)CC(N)=O)c1 | 14.748 |
| hydroxy | CN(C)c1cccc(NC(=O)CO)c1 | CN(C)c1cccc([N-]C(=O)CO)c1 | 14.808 |
| hydroxymethyl | CN(C)c1cccc(NC(=O)CCO)c1 | CN(C)c1cccc([N-]C(=O)CCO)c1 | 14.861 |
| mercapto | CN(C)c1cccc(NC(=O)CS)c1 | CN(C)c1cccc([N-]C(=O)CS)c1 | 14.907 |
| acetoxy | CC(=O)OCC(=O)Nc1cccc(N(C)C)c1 | CC(=O)OCC(=O)[N-]c1cccc(N(C)C)c1 | 14.921 |
| chloro | CN(C)c1cccc(NC(=O)CCl)c1 | CN(C)c1cccc([N-]C(=O)CCl)c1 | 14.974 |
| methoxycarbonyl | COC(=O)CC(=O)Nc1cccc(N(C)C)c1 | COC(=O)CC(=O)[N-]c1cccc(N(C)C)c1 | 15.016 |
| fluoro | CN(C)c1cccc(NC(=O)CF)c1 | CN(C)c1cccc([N-]C(=O)CF)c1 | 15.098 |
| vinyl | C=CCC(=O)Nc1cccc(N(C)C)c1 | C=CCC(=O)[N-]c1cccc(N(C)C)c1 | 15.112 |
| methylthio | CSCC(=O)Nc1cccc(N(C)C)c1 | CSCC(=O)[N-]c1cccc(N(C)C)c1 | 15.119 |
| aminomethyl | CN(C)c1cccc(NC(=O)CCN)c1 | CN(C)c1cccc([N-]C(=O)CCN)c1 | 15.127 |
| ethynyl | C#CCC(=O)Nc1cccc(N(C)C)c1 | C#CCC(=O)[N-]c1cccc(N(C)C)c1 | 15.131 |
| isopropyl | CC(C)CC(=O)Nc1cccc(N(C)C)c1 | CC(C)CC(=O)[N-]c1cccc(N(C)C)c1 | 15.139 |
| ethyl | CCCC(=O)Nc1cccc(N(C)C)c1 | CCCC(=O)[N-]c1cccc(N(C)C)c1 | 15.157 |
| H | CC(=O)Nc1cccc(N(C)C)c1 | CC(=O)[N-]c1cccc(N(C)C)c1 | 15.171 |
| methoxy | COCC(=O)Nc1cccc(N(C)C)c1 | COCC(=O)[N-]c1cccc(N(C)C)c1 | 15.171 |
| methyl | CCC(=O)Nc1cccc(N(C)C)c1 | CCC(=O)[N-]c1cccc(N(C)C)c1 | 15.173 |